# Tautomeric equilibria (computed, isolated molecules, 298.15 K, ±0.5 kcal/mol)

tautomer A            tautomer B            ΔH (A to B) (kcal/mol)  ΔG (A to B) (kcal/mol)  B at equilibrium (%)
COC(=O)OC(=O)CC(=O)O  COC(=O)OC(O)=CC(=O)O  5.9                     7.0                     <1
COC(=O)OC(=O)CC(=O)O  COC(=O)OC(=O)C=C(O)O  6.1                     7.3                     <1